## Isomers (computed, isolated molecules, 298.15 K)

### C8H9F3N2OS (±0.7 kcal/mol)

isomer: ΔH relative to the lowest isomer listed (kcal/mol)
N[C@H](C(=O)NCc1cccs1)C(F)(F)F: 0.0
CO[C@H]1Cc2nsnc2[C@H](C(F)(F)F)C1: 9.2
NNc1cc(CO)c(S)c(C(F)(F)F)c1: 30.8

### C15H15ClN2O3 (±0.3 kcal/mol)

O=C(c1nnco1)[C@H]1CCCC[C@@H]1Oc1cccc(Cl)c1: 0.0
O=C(c1nnco1)[C@H]1CCCC[C@H]1Oc1cccc(Cl)c1: 0.5

### C5H7BrO2S (±0.19 kcal/mol)

O=C(O)[C@H]1SCC[C@@H]1Br: 0.0
O=C(O)[C@H]1SCC[C@H]1Br: 2.1

### C10H21NO (±0.2 kcal/mol)

CC(C)(C)[C@H]1CCC[C@@H](CN)O1: 0.0
CC(C)(C)[C@H]1CCC[C@H](CN)O1: 2.9

### C15H16N2OS (±0.8 kcal/mol)

O=C(Nc1ccc2cccnc2c1)C1CCSCC1: 0.0
CSc1cc([C@H](C)c2ccccc2)cnc1C(N)=O: 2.5
c1ccc([C@H](COc2ccncn2)SC2CC2)cc1: 44.8
Cc1cc(C(C)C)c(C)cc1SC#Cc1ncno1: 80.5

### C12H18N2O2S (±0.7 kcal/mol)

CC(C)(C)c1cc(C(=O)O[C@H]2CCCS2)n[nH]1: 0.0
O=S(=O)(Nc1ccccn1)C1CCCCCC1: 4.6
CC(C)[C@H]1C[C@@H](S(C)(=O)=O)Cc2nccnc21: 4.8
CS[C@H]1C[C@H]2[C@H](C[C@H](O)C(N)=O)[C@H](C#N)C[C@H]21: 7.2
CS(=O)(=O)[C@H]1CCN[C@@H](Cc2ccncc2)C1: 9.9
N[C@]1(CNc2cccc(CCO)c2)OCCS1: 11.5
CS(=O)(=O)c1ccccc1NC1CCNCC1: 11.6
CS(=O)(=O)N1CCN(Cc2ccccc2)CC1: 16.6
CN[C@]1(S)CC[C@H]2Cc3ccoc3[C@@H](N)[C@@H]2O1: 19.0
c1nc(OC[C@H]2CCN[C@H]3OCC[C@H]3C2)cs1: 26.3
CC(=O)NC#C[C@H]1CC[C@H](N)[C@@H](C(C)=O)[C@@H]1S: 29.4
c1nonc1CS[C@H]1CCCC[C@H]2CCO[C@H]21: 63.2

### C10H13NO4 (±0.7 kcal/mol)

CO[C@](O)(Cc1ccc(N)cc1)C(=O)O: 0.0
CC(=O)O[C@H](O)[C@H](O)Cc1ccncc1: 0.8
CC(=O)N[C@H](Cc1ccco1)OC(C)=O: 1.1
CON[C@H](C(=O)O)c1ccc(OC)cc1: 52.7
CC[C@H](O)[C@@H](O)c1ccc([N+](=O)[O-])cc1: 70.0

### C5H12BNO3 (±0.5 kcal/mol)

OB(O)N[C@H]1CCCCO1: 0.0
N[C@H]1CCOC[C@H]1B(O)O: 22.8
COCC1CN(B(O)O)C1: 38.0